Conformers, calculated (isolated molecules, atoms numbered as in the SMILES, hydrogens last, machine-learned potential, ±0.1 kcal/mol)

c1ncnc(O[C@@H]2CC[C@@H]3NCCC[C@@H]3C2)n1:

conformer  shape                                                                                                                                     ΔE (kcal/mol)
1          N4-C5-O6-C7 0°; C5-O6-C7-C8 -157°; O6 on C7 equatorial; N11 on C10 axial; C14 on C15 equatorial; C9 on C10 equatorial; C16 on C15 axial   0.00
2          N4-C5-O6-C7 -180°; C5-O6-C7-C8 65°; O6 on C7 equatorial; N11 on C10 axial; C14 on C15 equatorial; C9 on C10 equatorial; C16 on C15 axial  2.72
3          N4-C5-O6-C7 2°; C5-O6-C7-C8 -161°                                                                                                         5.33
4          N4-C5-O6-C7 178°; C5-O6-C7-C8 -81°                                                                                                        5.36
5          N4-C5-O6-C7 3°; C5-O6-C7-C8 -161°                                                                                                         5.39

c1ncnc(O[C@@H]2CC[C@@H]3NCCC[C@H]3C2)n1:

conformer  shape                                 ΔE (kcal/mol)
1          N4-C5-O6-C7 1°; C5-O6-C7-C8 -161°     0.00
2          N4-C5-O6-C7 -180°; C5-O6-C7-C8 -161°  0.62
3          N4-C5-O6-C7 180°; C5-O6-C7-C8 -81°    0.65
4          N4-C5-O6-C7 -179°; C5-O6-C7-C8 62°    3.13

c1ncnc(O[C@@H]2CC[C@H]3NCCC[C@H]3C2)n1:

conformer  shape                              ΔE (kcal/mol)
1          N4-C5-O6-C7 2°; C5-O6-C7-C8 -161°  0.00
2          N4-C5-O6-C7 -1°; C5-O6-C7-C8 -79°  0.18
3          N4-C5-O6-C7 3°; C5-O6-C7-C8 -160°  1.24
4          N4-C5-O6-C7 -3°; C5-O6-C7-C8 -79°  1.49
5          N4-C5-O6-C7 3°; C5-O6-C7-C8 -160°  1.61

CC(=O)NCC(=O)/C=C(/O)N(C)C:

conformer  shape                                                                                       ΔE (kcal/mol)
1          C1-C2-N4-C5 -179°; C2-N4-C5-C6 179°; N4-C5-C6-O7 -2°; C5-C6-C8-C9 177°; C8-C9-O10-H21 151°  0.00
2          C1-C2-N4-C5 -175°; C2-N4-C5-C6 133°; N4-C5-C6-O7 35°; C5-C6-C8-C9 29°; C8-C9-O10-H21 18°    0.38
3          C1-C2-N4-C5 -178°; C2-N4-C5-C6 136°; N4-C5-C6-O7 37°; C5-C6-C8-C9 28°; C8-C9-O10-H21 18°    0.39
4          C1-C2-N4-C5 -176°; C2-N4-C5-C6 175°; N4-C5-C6-O7 -18°; C5-C6-C8-C9 -1°; C8-C9-O10-H21 17°   1.24
5          C1-C2-N4-C5 -166°; C2-N4-C5-C6 65°; N4-C5-C6-O7 20°; C5-C6-C8-C9 167°; C8-C9-O10-H21 149°   1.45

CC(=O)NCC(=O)/C=C(\O)N(C)C:

conformer  shape                                                                                                                         ΔE (kcal/mol)
1          C1-C2-N4-C5 179°; C2-N4-C5-C6 -179°; N4-C5-C6-O7 3°; C5-C6-C8-C9 -180°; C8-C9-O10-H21 1°; hydrogen bond O10-H···O7 1.54 Å     0.00
2          C1-C2-N4-C5 180°; C2-N4-C5-C6 180°; N4-C5-C6-O7 4°; C5-C6-C8-C9 180°; C8-C9-O10-H21 1°; hydrogen bond O10-H···O7 1.53 Å       0.01
3          C1-C2-N4-C5 179°; C2-N4-C5-C6 -96°; N4-C5-C6-O7 -157°; C5-C6-C8-C9 176°; C8-C9-O10-H21 -2°; hydrogen bond O10-H···O7 1.48 Å   2.20
4          C1-C2-N4-C5 -179°; C2-N4-C5-C6 -99°; N4-C5-C6-O7 -161°; C5-C6-C8-C9 178°; C8-C9-O10-H21 -2°; hydrogen bond O10-H···O7 1.48 Å  2.22

C[Si](C)(C)[C@@H]1CC[C@@H](c2ccncc2)C1=O:

conformer  shape                                ΔE (kcal/mol)
1          C1-Si2-C5-C6 68°; C7-C8-C9-C10 4°    0.00
2          C1-Si2-C5-C6 -59°; C7-C8-C9-C10 6°   0.35
3          C1-Si2-C5-C6 61°; C7-C8-C9-C10 109°  1.10